## Enthalpies of homolysis of CC(C)(C)CC=NCC(C)(C)C (calculated, gas phase, 298.15 K, ±2 kJ/mol)

bond: radicals formed, enthalpy of homolysis (kJ/mol)
C-H: [CH2]C(C)(C)CN=CCC(C)(C)C + hydrogen atom ([H]), 429.0
C-H: [CH2]C(C)(C)CC=NCC(C)(C)C + hydrogen atom ([H]), 429.0
C-H: CC(C)(C)C[C]=NCC(C)(C)C + hydrogen atom ([H]), 401.4
C-C: [CH2]C(C)(C)C + [CH]=NCC(C)(C)C, 378.7
C-C: C[C](C)CN=CCC(C)(C)C + methyl radical ([CH3]), 370.9
C-H: CC(C)(C)[CH]C=NCC(C)(C)C + hydrogen atom ([H]), 370.9
C-H: CC(C)(C)[CH]N=CCC(C)(C)C + hydrogen atom ([H]), 365.0
C-C: methyl radical ([CH3]) + C[C](C)CC=NCC(C)(C)C, 364.6
C-N: CC(C)(C)CC=[N] + [CH2]C(C)(C)C, 319.8
C-C: [CH2]N=CCC(C)(C)C + tert-butyl radical (C[C](C)C), 319.7
C-C: tert-butyl radical (C[C](C)C) + [CH2]C=NCC(C)(C)C, 316.6